Calculated positions (Å), a relaxed molecule. Atoms in the order of the SMILES, hydrogens last

# C=CCOC[Si](C)(C)C

atom	x (Å)	y (Å)	z (Å)
C1	2.47	1.62	-2.18
C2	1.58	1.04	-2.98
C3	0.40	0.26	-2.50
O4	0.36	0.23	-1.09
C5	-0.76	-0.50	-0.60
Si6	-0.70	-0.46	1.28
C7	-0.79	1.31	1.84
C8	-2.16	-1.43	1.92
C9	0.90	-1.24	1.85
H10	2.37	1.56	-1.11
H11	3.30	2.17	-2.59
H12	1.68	1.10	-4.05
H13	-0.53	0.71	-2.89
H14	0.44	-0.76	-2.89
H15	-1.69	-0.06	-0.98
H16	-0.72	-1.53	-0.97
H17	0.03	1.89	1.42
H18	-0.74	1.39	2.93
H19	-1.73	1.78	1.52
H20	-2.13	-2.47	1.59
H21	-2.17	-1.44	3.01
H22	-3.11	-1.00	1.59
H23	0.99	-1.21	2.93
H24	0.97	-2.28	1.52
H25	1.75	-0.70	1.42